Bonds broken and formed, computed (gas phase, 298.15 K, bond dissociation enthalpies in kJ/mol, machine-learned potential, ±2 kJ/mol):

C#CCCC(Br)CC#C + ClCl -> C#CCC(Cl)Br + C#CCCCl
Broken: C-C in C#CCCC(Br)CC#C 384.3, Cl-Cl in ClCl 242.0
Formed: C-Cl in C#CCC(Cl)Br 334.9, C-Cl in C#CCCCl 356.3
ΔH = 626.3 - 691.2 = -64.9 kJ/mol